Computed electron affinities of radicals (isolated molecules, 298.15 K, ±0.03 eV)

radical: anion | electron affinity (eV)
- [CH2]C(=O)c1c[nH]c2cc([N+](=O)[O-])ccc12: [CH2-]C(=O)c1c[nH]c2cc([N+](=O)[O-])ccc12 | 2.275
- CC(=O)C1=C[N]c2cc([N+](=O)[O-])ccc21: CC(=O)c1c[n-]c2cc([N+](=O)[O-])ccc12 | 3.733